Conformers of C=CC[C@@H]1C[C@@H]1/C=C/c1ccc(Cl)cc1, calculated (gas phase, atoms numbered as in the SMILES, hydrogens last, ±0.1 kcal/mol)

{"conformer": "1", "shape": "C1-C2-C3-C4 -121°; C2-C3-C4-C5 151°; C5-C6-C7-C8 14°; C7-C8-C9-C10 -163°", "delta_e_kcal_per_mol": 0.00}
{"conformer": "2", "shape": "C1-C2-C3-C4 -120°; C2-C3-C4-C5 -81°; C5-C6-C7-C8 18°; C7-C8-C9-C10 -173°", "delta_e_kcal_per_mol": 0.65}
{"conformer": "3", "shape": "C1-C2-C3-C4 -5°; C2-C3-C4-C5 167°; C5-C6-C7-C8 -119°; C7-C8-C9-C10 -6°", "delta_e_kcal_per_mol": 1.89}